Reaction energies, computed (isolated molecules, 298.15 K, machine-learned potential, ±2 kJ/mol)

reaction	type	reaction enthalpy (kJ/mol)	Gibbs energy of reaction (kJ/mol)
CP(C)CCC(F)F + chlorine (ClCl) = CP(CCl)CCC(F)F + hydrogen chloride (Cl)	chlorination of a saturated carbon	-115.5	-111.9
CP(C)CCC(F)F + methane (C) = CCCP(C)C + FCF	exchange of groups with methane	39.7	31.5
CP(C)CCCCO + methane (C) = 1-propanol (CCCO) + CCP(C)C	exchange of groups with methane	11.0	-1.6
CP(C)CCCCO = CP(C)CCCC=O + hydrogen ([H][H])	loss of hydrogen from the alcohol	66.1	27.0
CP(C)CCCCl + methane (C) = chloroethane (CCCl) + CCP(C)C	exchange of groups with methane	12.4	3.4
CP(C)CCCCl = C=CCP(C)C + hydrogen chloride (Cl)	loss of hydrogen chloride	57.9	13.4
CP(C)CCCN + methane (C) = ethylamine (CCN) + CCP(C)C	exchange of groups with methane	12.0	4.8
CP(C)CCCN + methane (C) = CCCN + CP(C)C	exchange of groups with methane	6.8	2.2